Distorted molecules: calculated positions (Å), displacements from the relaxed shape (Å), forces (kJ/mol/Å, ±0.9) and work on the way back, half of force times distance (kJ/mol); atoms in the order of the SMILES, hydrogens last

O=C(O)[C@@H]([SiH3])CO

atom x y z dx dy dz Fx Fy Fz work
O1 -1.191 1.345 1.216 0.013 -0.040 0.149 -15.1 -68.8 -627.5 45.5
C2 -1.063 0.885 -0.132 -0.105 -0.011 -0.124 247.8 -154.1 1526.5 106.8
O3 -1.493 1.426 -1.089 -0.092 -0.010 0.071 84.5 -501.7 -872.1 32.3
C4 -0.352 -0.331 -0.094 -0.214 0.003 0.141 355.1 -36.4 -289.8 58.5
Si5 1.288 -0.029 -1.096 -0.153 -0.124 0.095 -64.8 183.7 -186.2 15.3
C6 0.237 -0.923 1.288 0.060 0.099 0.197 -734.3 -364.7 -972.0 135.8
O7 -0.781 -1.342 1.871 0.203 0.033 0.059 -818.9 32.3 786.1 59.4
H8 -1.812 2.181 -0.928 0.104 -0.036 -0.012 -411.3 910.8 198.8 39.0
H9 -0.780 -0.938 -0.885 -0.061 0.065 -0.009 -31.0 -122.2 39.3 3.2
H10 2.186 -1.154 -1.248 -0.154 -0.083 -0.134 12.6 -56.1 34.5 1.0
H11 2.026 1.130 -0.420 -0.063 -0.128 0.137 -35.0 -62.0 -49.7 -1.7
H12 0.887 0.298 -2.659 -0.240 -0.099 -0.063 51.4 -15.4 196.3 11.6
H13 0.849 -0.341 1.522 0.024 0.038 -0.172 850.7 876.1 499.3 16.1
H14 0.637 -1.739 0.897 -0.075 0.210 0.003 271.9 -363.0 -129.2 48.5
H15 -1.388 -0.526 2.250 0.001 0.024 0.157 236.4 -258.3 -154.5 15.1

Sum of the work: 586.3 kJ/mol. Energy above the relaxed shape: 597.4 kJ/mol

O=[N+]([O-])Cc1cccc([N+](=O)[O-])c1

atom x y z dx dy dz Fx Fy Fz work
O1 -1.150 0.554 -3.356 0.000 0.000 0.000 -1.2 -2.6 3.9 0.0
N2 -0.876 -0.467 -2.744 0.000 0.000 0.000 6.5 3.1 -3.5 0.0
O3 -0.079 -1.319 -3.097 0.000 0.000 0.000 -2.8 0.5 0.9 0.0
C4 -1.547 -0.667 -1.415 0.000 0.000 0.000 19.4 -24.3 15.6 0.0
C5 -0.692 -0.054 -0.346 0.000 0.000 0.000 -291.6 379.4 -192.8 0.0
C6 -0.774 1.312 -0.079 0.000 0.000 0.000 -55.8 78.8 -37.0 0.0
C7 0.044 1.893 0.882 0.000 0.000 0.000 -0.5 1.9 1.2 0.0
C8 0.952 1.114 1.590 0.000 0.000 0.000 46.6 50.3 58.2 0.0
C9 1.016 -0.241 1.308 0.000 0.000 0.000 217.5 336.6 303.3 0.0
N10 1.972 -1.074 2.052 0.000 0.000 0.000 -16.1 -46.6 -25.2 0.0
O11 2.700 -0.514 2.857 0.000 0.000 0.000 -13.3 6.4 -11.6 0.0
O12 1.974 -2.273 1.821 0.000 0.000 0.000 -3.0 9.4 -1.7 0.0
C13 0.195 -0.631 0.391 -0.020 0.212 0.038 113.9 -1158.8 -189.6 127.6
H14 -1.648 -1.739 -1.288 0.000 0.000 0.000 1.7 -1.4 2.0 0.0
H15 -2.514 -0.182 -1.494 0.000 0.000 0.000 5.9 2.3 5.7 0.0
H16 -1.473 1.921 -0.635 0.000 0.000 0.000 -0.2 12.7 3.3 0.0
H17 -0.025 2.951 1.083 0.000 0.000 0.000 -0.2 -1.7 -0.6 0.0
H18 1.599 1.532 2.344 0.000 0.000 0.000 -1.6 14.1 1.7 0.0
H19 0.308 -1.902 0.164 0.000 0.000 0.000 -24.9 339.9 66.2 0.0

Sum of the work: 127.6 kJ/mol. Energy above the relaxed shape: 139.7 kJ/mol